Molecules relaxed and distorted: calculated positions (Å); atoms in the order of the SMILES, hydrogens last

## O=[N+]([O-])c1ccc(/C=C/[C@@H]2C[C@H]2[SiH3])cc1

Relaxed:
| atom | x (Å) | y (Å) | z (Å) |
| --- | --- | --- | --- |
| O1 | 1.832 | -2.011 | -5.699 |
| N2 | 2.402 | -1.913 | -4.621 |
| O3 | 3.544 | -2.294 | -4.401 |
| C4 | 1.666 | -1.297 | -3.516 |
| C5 | 2.298 | -1.142 | -2.289 |
| C6 | 1.598 | -0.557 | -1.248 |
| C7 | 0.274 | -0.133 | -1.415 |
| C8 | -0.509 | 0.479 | -0.339 |
| C9 | -0.155 | 0.552 | 0.951 |
| C10 | -0.982 | 1.171 | 1.994 |
| C11 | -0.308 | 1.848 | 3.154 |
| C12 | -1.005 | 0.531 | 3.378 |
| Si13 | -2.605 | 0.476 | 4.303 |
| C14 | -0.323 | -0.298 | -2.670 |
| C15 | 0.362 | -0.880 | -3.726 |
| H16 | 3.318 | -1.473 | -2.171 |
| H17 | 2.095 | -0.425 | -0.298 |
| H18 | -1.468 | 0.890 | -0.634 |
| H19 | 0.787 | 0.129 | 1.285 |
| H20 | -1.908 | 1.613 | 1.649 |
| H21 | -0.768 | 2.746 | 3.540 |
| H22 | 0.773 | 1.851 | 3.163 |
| H23 | -0.344 | -0.322 | 3.478 |
| H24 | -3.337 | 1.724 | 3.995 |
| H25 | -3.422 | -0.680 | 3.883 |
| H26 | -2.382 | 0.396 | 5.760 |
| H27 | -1.343 | 0.031 | -2.817 |
| H28 | -0.092 | -1.013 | -4.694 |

0.469 eV higher:
| atom | x (Å) | y (Å) | z (Å) |
| --- | --- | --- | --- |
| O1 | 1.832 | -2.011 | -5.699 |
| N2 | 2.402 | -1.913 | -4.621 |
| O3 | 3.544 | -2.294 | -4.401 |
| C4 | 1.562 | -1.263 | -3.532 |
| C5 | 2.298 | -1.142 | -2.289 |
| C6 | 1.598 | -0.557 | -1.248 |
| C7 | 0.274 | -0.133 | -1.415 |
| C8 | -0.509 | 0.479 | -0.339 |
| C9 | -0.155 | 0.552 | 0.951 |
| C10 | -0.982 | 1.171 | 1.994 |
| C11 | -0.308 | 1.848 | 3.154 |
| C12 | -1.005 | 0.531 | 3.378 |
| Si13 | -2.605 | 0.476 | 4.303 |
| C14 | -0.323 | -0.298 | -2.670 |
| C15 | 0.362 | -0.880 | -3.726 |
| H16 | 3.318 | -1.473 | -2.171 |
| H17 | 2.095 | -0.425 | -0.298 |
| H18 | -1.468 | 0.890 | -0.634 |
| H19 | 0.787 | 0.129 | 1.285 |
| H20 | -1.908 | 1.613 | 1.649 |
| H21 | -0.768 | 2.746 | 3.540 |
| H22 | 0.773 | 1.851 | 3.163 |
| H23 | -0.344 | -0.322 | 3.478 |
| H24 | -3.337 | 1.724 | 3.995 |
| H25 | -3.422 | -0.680 | 3.883 |
| H26 | -2.382 | 0.396 | 5.760 |
| H27 | -1.343 | 0.031 | -2.817 |
| H28 | -0.092 | -1.013 | -4.694 |

## C=C(C)/C=C/OCC(=C)CO

0.168 eV higher:
| atom | x (Å) | y (Å) | z (Å) |
| --- | --- | --- | --- |
| C1 | -2.424 | 1.519 | -2.737 |
| C2 | -1.678 | 0.452 | -2.414 |
| C3 | -1.644 | -0.766 | -3.288 |
| C4 | -0.875 | 0.467 | -1.193 |
| C5 | -0.117 | -0.568 | -0.807 |
| O6 | 0.661 | -0.645 | 0.302 |
| C7 | 0.664 | 0.499 | 1.156 |
| C8 | 1.530 | 0.204 | 2.341 |
| C9 | 2.484 | 1.053 | 2.721 |
| C10 | 1.242 | -1.069 | 3.087 |
| O11 | 1.739 | -2.218 | 2.417 |
| H12 | -2.448 | 2.397 | -2.107 |
| H13 | -3.024 | 1.530 | -3.636 |
| H14 | -0.630 | -0.970 | -3.637 |
| H15 | -2.284 | -0.630 | -4.156 |
| H16 | -1.986 | -1.648 | -2.745 |
| H17 | -0.922 | 1.461 | -0.541 |
| H18 | -0.051 | -1.484 | -1.377 |
| H19 | 1.029 | 1.369 | 0.607 |
| H20 | -0.365 | 0.693 | 1.477 |
| H21 | 3.078 | 0.862 | 3.605 |
| H22 | 2.695 | 1.955 | 2.163 |
| H23 | 1.731 | -1.047 | 4.059 |
| H24 | 0.162 | -1.162 | 3.252 |
| H25 | 1.431 | -2.162 | 1.509 |

Relaxed:
| atom | x (Å) | y (Å) | z (Å) |
| --- | --- | --- | --- |
| C1 | -2.424 | 1.519 | -2.737 |
| C2 | -1.678 | 0.452 | -2.414 |
| C3 | -1.644 | -0.766 | -3.288 |
| C4 | -0.875 | 0.467 | -1.193 |
| C5 | -0.117 | -0.568 | -0.807 |
| O6 | 0.661 | -0.645 | 0.302 |
| C7 | 0.664 | 0.499 | 1.156 |
| C8 | 1.530 | 0.204 | 2.341 |
| C9 | 2.484 | 1.053 | 2.721 |
| C10 | 1.242 | -1.069 | 3.087 |
| O11 | 1.739 | -2.218 | 2.417 |
| H12 | -2.448 | 2.397 | -2.107 |
| H13 | -3.024 | 1.530 | -3.636 |
| H14 | -0.630 | -0.970 | -3.637 |
| H15 | -2.284 | -0.630 | -4.156 |
| H16 | -1.986 | -1.648 | -2.745 |
| H17 | -0.918 | 1.371 | -0.600 |
| H18 | -0.051 | -1.484 | -1.377 |
| H19 | 1.029 | 1.369 | 0.607 |
| H20 | -0.365 | 0.693 | 1.477 |
| H21 | 3.078 | 0.862 | 3.605 |
| H22 | 2.695 | 1.955 | 2.163 |
| H23 | 1.731 | -1.047 | 4.059 |
| H24 | 0.162 | -1.162 | 3.252 |
| H25 | 1.431 | -2.162 | 1.509 |

## CC#CC/N=C(\CC(F)F)OC

1.154 eV higher:
| atom | x (Å) | y (Å) | z (Å) |
| --- | --- | --- | --- |
| C1 | -2.655 | -3.062 | 0.728 |
| C2 | -1.350 | -2.389 | 0.494 |
| C3 | -0.272 | -1.982 | 0.486 |
| C4 | 1.078 | -1.317 | 0.278 |
| N5 | 1.034 | -0.368 | -0.789 |
| C6 | 0.535 | 0.817 | -0.543 |
| C7 | -0.134 | 1.359 | 0.719 |
| C8 | 0.643 | 2.312 | 1.387 |
| F9 | 0.027 | 2.830 | 2.530 |
| F10 | 1.884 | 1.774 | 1.857 |
| O11 | 0.533 | 1.716 | -1.512 |
| C12 | 1.205 | 1.423 | -2.686 |
| H13 | -3.142 | -2.867 | 1.778 |
| H14 | -2.594 | -4.084 | 0.524 |
| H15 | -3.387 | -2.551 | 0.028 |
| H16 | 1.797 | -2.081 | 0.070 |
| H17 | 1.344 | -0.892 | 1.292 |
| H18 | -0.366 | 0.486 | 1.318 |
| H19 | -1.058 | 1.728 | 0.338 |
| H20 | 0.873 | 3.158 | 0.725 |
| H21 | 2.308 | 1.166 | -2.492 |
| H22 | 0.712 | 0.592 | -3.160 |
| H23 | 1.086 | 2.278 | -3.362 |

Relaxed:
| atom | x (Å) | y (Å) | z (Å) |
| --- | --- | --- | --- |
| C1 | -2.683 | -3.041 | 0.708 |
| C2 | -1.361 | -2.437 | 0.577 |
| C3 | -0.263 | -1.949 | 0.462 |
| C4 | 1.054 | -1.327 | 0.308 |
| N5 | 1.079 | -0.329 | -0.761 |
| C6 | 0.539 | 0.794 | -0.546 |
| C7 | -0.170 | 1.296 | 0.681 |
| C8 | 0.650 | 2.342 | 1.392 |
| F9 | -0.030 | 2.791 | 2.478 |
| F10 | 1.807 | 1.787 | 1.848 |
| O11 | 0.551 | 1.760 | -1.489 |
| C12 | 1.218 | 1.421 | -2.705 |
| H13 | -3.069 | -2.913 | 1.718 |
| H14 | -2.642 | -4.108 | 0.493 |
| H15 | -3.385 | -2.582 | 0.015 |
| H16 | 1.781 | -2.094 | 0.050 |
| H17 | 1.372 | -0.898 | 1.262 |
| H18 | -0.385 | 0.490 | 1.377 |
| H19 | -1.110 | 1.754 | 0.377 |
| H20 | 0.910 | 3.197 | 0.772 |
| H21 | 2.261 | 1.183 | -2.512 |
| H22 | 0.742 | 0.561 | -3.170 |
| H23 | 1.131 | 2.300 | -3.336 |

## C[Si](C)(C)C[C@@](N)(O)CCl

Relaxed:
| atom | x (Å) | y (Å) | z (Å) |
| --- | --- | --- | --- |
| C1 | -2.431 | -1.143 | 1.145 |
| Si2 | -1.286 | -0.208 | -0.001 |
| C3 | -1.133 | -1.156 | -1.607 |
| C4 | -1.990 | 1.484 | -0.341 |
| C5 | 0.360 | -0.059 | 0.920 |
| C6 | 1.602 | 0.267 | 0.099 |
| N7 | 2.054 | -0.909 | -0.603 |
| O8 | 1.238 | 1.350 | -0.757 |
| C9 | 2.710 | 0.719 | 1.043 |
| Cl10 | 4.182 | 1.201 | 0.136 |
| H11 | -2.520 | -0.638 | 2.109 |
| H12 | -2.066 | -2.154 | 1.330 |
| H13 | -3.434 | -1.221 | 0.720 |
| H14 | -0.518 | -0.618 | -2.329 |
| H15 | -2.122 | -1.282 | -2.052 |
| H16 | -0.713 | -2.152 | -1.459 |
| H17 | -1.330 | 2.047 | -1.000 |
| H18 | -2.108 | 2.053 | 0.583 |
| H19 | -2.972 | 1.410 | -0.812 |
| H20 | 0.208 | 0.732 | 1.661 |
| H21 | 0.548 | -0.982 | 1.470 |
| H22 | 2.917 | -0.717 | -1.094 |
| H23 | 1.364 | -1.191 | -1.285 |
| H24 | 2.042 | 1.662 | -1.186 |
| H25 | 2.999 | -0.087 | 1.709 |
| H26 | 2.394 | 1.594 | 1.600 |

0.292 eV higher:
| atom | x (Å) | y (Å) | z (Å) |
| --- | --- | --- | --- |
| C1 | -2.452 | -1.145 | 1.107 |
| Si2 | -1.315 | -0.210 | -0.021 |
| C3 | -1.177 | -1.133 | -1.626 |
| C4 | -2.017 | 1.487 | -0.356 |
| C5 | 0.342 | -0.073 | 0.904 |
| C6 | 1.580 | 0.250 | 0.120 |
| N7 | 2.048 | -0.933 | -0.617 |
| O8 | 1.262 | 1.347 | -0.736 |
| C9 | 2.728 | 0.721 | 1.040 |
| Cl10 | 4.191 | 1.204 | 0.158 |
| H11 | -2.519 | -0.620 | 2.100 |
| H12 | -2.059 | -2.140 | 1.343 |
| H13 | -3.452 | -1.230 | 0.693 |
| H14 | -0.526 | -0.624 | -2.338 |
| H15 | -2.135 | -1.272 | -2.034 |
| H16 | -0.734 | -2.140 | -1.468 |
| H17 | -1.301 | 1.994 | -1.002 |
| H18 | -2.103 | 2.061 | 0.577 |
| H19 | -2.975 | 1.403 | -0.811 |
| H20 | 0.219 | 0.740 | 1.626 |
| H21 | 0.553 | -0.976 | 1.521 |
| H22 | 2.948 | -0.694 | -1.105 |
| H23 | 1.375 | -1.181 | -1.298 |
| H24 | 2.033 | 1.634 | -1.152 |
| H25 | 3.038 | -0.049 | 1.680 |
| H26 | 2.395 | 1.620 | 1.598 |